**Isomers, computed (isolated molecules, 298.15 K)**

C7H5N5O2 (±3 kJ/mol):

isomer                   enthalpy above the lowest of these (kJ/mol)
CNC(=O)c1nnc(C=O)nc1C#N  0
CC(=O)c1cc2c(O)nnnc2nn1  78

C10H12O2 (±0.9 kJ/mol):

isomer                          enthalpy above the lowest of these (kJ/mol)
C#CC[C@@H]1C(=O)OC[C@H]1C1CC1   0
C#CC[C@@H]1C(=O)OC[C@@H]1C1CC1  2

C10H10BClO4 (±3 kJ/mol):

isomer                                enthalpy above the lowest of these (kJ/mol)
O=C(CB(O)O)C(=O)Cc1ccc(Cl)cc1         0
O=C(CCC(=O)c1ccc(Cl)cc1)B(O)O         13
O=C(/C=C/[C@@H](O)c1ccc(Cl)cc1)B(O)O  85